# Vibrations of NCN1C[C@H](S)CC1=O, C5H10N2OS, computed (isolated molecules, harmonic)

Vibrational wavenumbers, cm⁻¹: 51, 73, 125, 177, 202, 239, 284, 346, 378, 413, 476, 528, 596, 673, 751, 809, 858, 890, 900, 936, 972, 1048, 1078, 1117, 1128, 1169, 1199, 1236, 1262, 1272, 1325, 1330, 1344, 1392, 1418, 1455, 1471, 1490, 1531, 1665, 1770, 2695, 2996, 3053, 3076, 3081, 3099, 3143, 3144, 3512, 3604
Zero-point energy: 411 kJ/mol
Entropy at 298.15 K (vibrations below 60 cm^-1 counted as 60): 405.8 J/(mol K)
Rotational constants (GHz): 2.690, 0.810, 0.679